## Conformers, calculated (gas phase, atoms numbered as in the SMILES, hydrogens last, ±0.004 eV)

### C=CO[C@@H](/C=C\C1CCC1)c1ccc(N)cc1

conformer: shape | energy above the lowest (eV)
- 1: C1-C2-O3-C4 4°; C2-O3-C4-C5 164°; O3-C4-C5-C6 -143°; C5-C6-C7-C8 142°; O3-C4-C11-C12 147° | 0.000
- 2: C1-C2-O3-C4 0°; C2-O3-C4-C5 75°; O3-C4-C5-C6 -138°; C5-C6-C7-C8 -120°; O3-C4-C11-C12 157° | 0.009
- 3: C1-C2-O3-C4 4°; C2-O3-C4-C5 165°; O3-C4-C5-C6 -138°; C5-C6-C7-C8 146°; O3-C4-C11-C12 151° | 0.045
- 4: C1-C2-O3-C4 178°; C2-O3-C4-C5 173°; O3-C4-C5-C6 -159°; C5-C6-C7-C8 146°; O3-C4-C11-C12 -53° | 0.063
- 5: C1-C2-O3-C4 -1°; C2-O3-C4-C5 74°; O3-C4-C5-C6 -151°; C5-C6-C7-C8 155°; O3-C4-C11-C12 140° | 0.063

### NC[C@@H]([SiH3])CS

- 1: H7-N1-C2-C3 66°; N1-C2-C3-Si4 -73°; C2-C3-C5-S6 56°; C3-C5-S6-H17 -76° | 0.000
- 2: H7-N1-C2-C3 -173°; N1-C2-C3-Si4 49°; C2-C3-C5-S6 62°; C3-C5-S6-H17 67° | 0.008
- 3: H7-N1-C2-C3 172°; N1-C2-C3-Si4 173°; C2-C3-C5-S6 162°; C3-C5-S6-H17 66° | 0.038
- 4: H7-N1-C2-C3 -65°; N1-C2-C3-Si4 175°; C2-C3-C5-S6 84°; C3-C5-S6-H17 -61° | 0.047
- 5: H7-N1-C2-C3 56°; N1-C2-C3-Si4 -69°; C2-C3-C5-S6 62°; C3-C5-S6-H17 -69° | 0.057

### C[P@@](CCCO)c1ccncc1

- 1: C1-P2-C3-C4 177°; P2-C3-C4-C5 60°; C3-C4-C5-O6 -75°; C4-C5-O6-H22 70°; C1-P2-C7-C8 174° | 0.000
- 2: C1-P2-C3-C4 -73°; P2-C3-C4-C5 -59°; C3-C4-C5-O6 78°; C4-C5-O6-H22 -72°; C1-P2-C7-C8 -174° | 0.027
- 3: C1-P2-C3-C4 51°; P2-C3-C4-C5 172°; C3-C4-C5-O6 -63°; C4-C5-O6-H22 -180°; C1-P2-C7-C8 30° | 0.044
- 4: C1-P2-C3-C4 -177°; P2-C3-C4-C5 -71°; C3-C4-C5-O6 -60°; C4-C5-O6-H22 169°; C1-P2-C7-C8 120° | 0.051
- 5: C1-P2-C3-C4 174°; P2-C3-C4-C5 -180°; C3-C4-C5-O6 -61°; C4-C5-O6-H22 179°; C1-P2-C7-C8 134° | 0.051

### O=S(=O)(Nc1ccncn1)[C@@H]1CCC[C@@H]2NCN[C@]23CCC[C@H]13

- 1: O1-S2-N4-C5 -176°; S2-N4-C5-C6 -27°; O1-S2-C11-C12 45° | 0.000
- 2: O1-S2-N4-C5 170°; S2-N4-C5-C6 -34°; O1-S2-C11-C12 172° | 0.034
- 3: O1-S2-N4-C5 -173°; S2-N4-C5-C6 -32°; O1-S2-C11-C12 53° | 0.170
- 4: O1-S2-N4-C5 146°; S2-N4-C5-C6 -141°; O1-S2-C11-C12 -57° | 0.209
- 5: O1-S2-N4-C5 38°; S2-N4-C5-C6 -152°; O1-S2-C11-C12 -173° | 0.216

### C[C@@H](O)[C@@H](O)C1CCC1

- 1: C1-C2-O3-H14 175°; C1-C2-C4-O5 -180°; C2-C4-O5-H16 168°; C2-C4-C6-C7 82° | 0.000
- 2: C1-C2-O3-H14 -45°; C1-C2-C4-O5 -61°; C2-C4-O5-H16 -51°; C2-C4-C6-C7 168° | 0.005
- 3: C1-C2-O3-H14 -167°; C1-C2-C4-O5 -62°; C2-C4-O5-H16 -43°; C2-C4-C6-C7 63°; hydrogen bond O5-H···O3 2.26 Å | 0.021
- 4: C1-C2-O3-H14 -46°; C1-C2-C4-O5 -62°; C2-C4-O5-H16 -49°; C2-C4-C6-C7 71°; hydrogen bond O5-H···O3 2.23 Å | 0.044
- 5: C1-C2-O3-H14 167°; C1-C2-C4-O5 -176°; C2-C4-O5-H16 -72°; C2-C4-C6-C7 -176°; hydrogen bond O3-H···O5 2.24 Å | 0.050

### C[C@@H](O)[C@H](O)C1CCC1

- 1: C1-C2-O3-H14 -67°; C1-C2-C4-O5 -176°; C2-C4-O5-H16 45°; C2-C4-C6-C7 65°; hydrogen bond O5-H···O3 2.13 Å | 0.000
- 2: C1-C2-O3-H14 169°; C1-C2-C4-O5 -176°; C2-C4-O5-H16 163°; C2-C4-C6-C7 168°; hydrogen bond O3-H···O5 2.17 Å | 0.003
- 3: C1-C2-O3-H14 82°; C1-C2-C4-O5 -70°; C2-C4-O5-H16 76°; C2-C4-C6-C7 -173°; hydrogen bond O3-H···O5 2.23 Å | 0.042
- 4: C1-C2-O3-H14 74°; C1-C2-C4-O5 -67°; C2-C4-O5-H16 -164°; C2-C4-C6-C7 -77°; hydrogen bond O3-H···O5 2.23 Å | 0.045
- 5: C1-C2-O3-H14 -43°; C1-C2-C4-O5 -64°; C2-C4-O5-H16 -49°; C2-C4-C6-C7 -75°; hydrogen bond O5-H···O3 2.21 Å | 0.054